## Computed bonds broken and formed (isolated molecules, 298.15 K, bond dissociation enthalpies in kJ/mol, machine-learned potential, ±3 kJ/mol)

COC(N)C(=O)NCCc1ccccc1 + CCl (chloromethane) -> Cc1ccccc1 (toluene) + COC(N)C(=O)NCCCl; broken C-C in COC(N)C(=O)NCCc1ccccc1 436.9, C-Cl in CCl (chloromethane) 349.7; formed C-C in Cc1ccccc1 (toluene) 431.1, C-Cl in COC(N)C(=O)NCCCl 360.1; ΔH 786.6 - 791.2 = -4.6 kJ/mol